Geometry (computed, isolated molecules, Å, at the energy minimum)

O=C[C@@H](Br)/C=C\c1cccs1, C8H7BrOS

18
O=C[C@@H](Br)/C=C\c1cccs1 C8H7BrOS
H -0.07 2.51 -0.63
H 3.10 -1.94 -0.34
C -1.44 0.99 -0.27
H -2.27 1.66 -0.44
C -1.80 -0.38 0.15
C -0.19 1.46 -0.40
C 3.41 0.12 0.22
C -3.07 -0.47 0.96
C 1.33 -0.62 -0.48
H -3.34 -1.49 1.28
H 4.45 0.15 0.50
Br -2.17 -1.55 -1.41
S 2.46 1.53 0.30
H 0.61 -1.31 -0.88
H -0.99 -0.89 0.66
O -3.75 0.49 1.23
C 1.05 0.71 -0.24
C 2.68 -0.95 -0.21

Rotational constants (GHz): 1.267, 0.364, 0.307

O=C/C=C\[C@@H](O)c1cccs1, C8H8O2S

19
O=C/C=C\[C@@H](O)c1cccs1 C8H8O2S
H -1.29 2.71 -2.88
O -0.93 -1.90 1.53
H 1.72 1.92 1.41
C 1.06 -2.23 0.23
C -1.41 0.88 -0.06
C -2.02 1.58 -1.14
C -1.11 2.12 -2.00
C -0.04 0.91 -0.13
H -0.26 -3.74 1.10
H 1.58 -3.02 -0.29
C 1.52 -0.97 0.15
C -0.12 -2.65 1.00
S 0.50 1.79 -1.51
H 2.41 -0.78 -0.44
H 0.41 -0.02 1.71
C 0.94 0.25 0.80
H -1.94 0.36 0.72
O 2.06 1.09 1.07
H -3.09 1.68 -1.27

Rotational constants (GHz): 1.556, 0.721, 0.583